Conformers, calculated (gas phase, atoms numbered as in the SMILES, hydrogens last, ±0.4 kJ/mol):

**O=C(COC(F)(F)F)O/N=C\Oc1ccccc1**

{"conformer": "1", "shape": "O1-C2-C3-O4 0°; C2-C3-O4-C5 -98°; C3-O4-C5-F6 -68°; O1-C2-O9-N10 -179°; C2-O9-N10-C11 -178°", "delta_e_kj_per_mol": 0.00}
{"conformer": "2", "shape": "O1-C2-C3-O4 -7°; C2-C3-O4-C5 173°; C3-O4-C5-F6 177°; O1-C2-O9-N10 -4°; C2-O9-N10-C11 177°", "delta_e_kj_per_mol": 1.76}
{"conformer": "3", "shape": "O1-C2-C3-O4 -6°; C2-C3-O4-C5 97°; C3-O4-C5-F6 -56°; O1-C2-O9-N10 4°; C2-O9-N10-C11 -134°", "delta_e_kj_per_mol": 2.62}
{"conformer": "4", "shape": "O1-C2-C3-O4 -8°; C2-C3-O4-C5 -93°; C3-O4-C5-F6 173°; O1-C2-O9-N10 -3°; C2-O9-N10-C11 173°", "delta_e_kj_per_mol": 3.78}

**C=C/C=C(\C(=O)CC(C)=O)c1ccc(Cl)cc1**

{"conformer": "1", "shape": "C1-C2-C3-C4 179°; C3-C4-C5-O6 -30°; C4-C5-C7-C8 -48°; C5-C7-C8-C9 145°; C3-C4-C11-C12 128°", "delta_e_kj_per_mol": 0.00}
{"conformer": "2", "shape": "C1-C2-C3-C4 -179°; C3-C4-C5-O6 -39°; C4-C5-C7-C8 131°; C5-C7-C8-C9 83°; C3-C4-C11-C12 -37°", "delta_e_kj_per_mol": 1.36}
{"conformer": "3", "shape": "C1-C2-C3-C4 179°; C3-C4-C5-O6 42°; C4-C5-C7-C8 83°; C5-C7-C8-C9 84°; C3-C4-C11-C12 44°", "delta_e_kj_per_mol": 3.29}
{"conformer": "4", "shape": "C1-C2-C3-C4 179°; C3-C4-C5-O6 36°; C4-C5-C7-C8 170°; C5-C7-C8-C9 -72°; C3-C4-C11-C12 -132°", "delta_e_kj_per_mol": 5.78}